**Computed reaction thermochemistry (isolated molecules, 298.15 K, machine-learned potential, ±0.9 kcal/mol)**

reaction	ΔH (kcal/mol)	Gibbs energy of reaction (kcal/mol)
C=CC(CC(C=C)c1ccc(Cl)cc1)B(O)O + bromine (BrBr) -> C=CC(CC(B(O)O)C(Br)CBr)c1ccc(Cl)cc1	-28.5	-15.8
C=CC(CC(C=C)c1ccc(Cl)cc1)B(O)O + chlorine (ClCl) -> C=CC(CC(C=C)c1ccc(Cl)c(Cl)c1)B(O)O + hydrogen chloride (Cl)	-26.4	-25.1
C=CC(CC(C=C)c1ccc(Cl)cc1)B(O)O + hydrogen chloride (Cl) -> C=CC(CC(CCCl)B(O)O)c1ccc(Cl)cc1	-12.5	-0.8
C=CC(CC(C=C)c1ccc(Cl)cc1)B(O)O + 1,3-butadiene (C=CC=C) -> C=CC(CC(B(O)O)C1CC=CCC1)c1ccc(Cl)cc1	-37.0	-21.5
C=CC(CC(C=C)c1ccc(F)cc1)B(O)O + chlorine (ClCl) -> C=CC(CC(C=C)c1ccc(F)c(Cl)c1)B(O)O + hydrogen chloride (Cl)	-26.9	-26.4
C=CC(CC(C=C)c1ccc(F)cc1)B(O)O + bromine (BrBr) -> C=CC(CC(B(O)O)C(Br)CBr)c1ccc(F)cc1	-28.3	-16.1
C=CC(CC(C=C)c1ccc(F)cc1)B(O)O + bromine (BrBr) -> C=CC(CC(c1ccc(F)cc1)C(Br)CBr)B(O)O	-25.7	-13.7
C=CC(CC(C=C)c1ccc(F)cc1)B(O)O + hydrogen chloride (Cl) -> C=CC(CC(B(O)O)C(C)Cl)c1ccc(F)cc1	-15.4	-4.7
C=CC(CC(C=C)c1ccc(OC)cc1)C(N)=O + methane (C) -> C=CCCC(C=C)C(N)=O + COc1ccc(C)cc1	5.7	1.8
C=CC(CC(C=C)c1ccc(OC)cc1)C(N)=O + chlorine (ClCl) -> C=CC(C(N)=O)C(Cl)C(C=C)c1ccc(OC)cc1 + hydrogen chloride (Cl)	-28.6	-27.4
C=CC(CC(C=C)c1ccc(OC)cc1)C(N)=O + hydrogen ([H][H]) -> C=CC(CC(CC)c1ccc(OC)cc1)C(N)=O	-30.0	-21.2
C=CC(CC(C=C)c1ccc(OC)cc1)C(N)=O + nitric acid (O[N+](=O)[O-]) -> C=CC(CC(C=C)c1ccc(OC)cc1[N+](=O)[O-])C(N)=O + water (O)	-25.6	-24.0
C=CC(CC(C=C)c1ccccc1)C(=O)O + water (O) -> C=CC(CC(CCO)c1ccccc1)C(=O)O	-6.9	4.5
C=CC(CC(C=C)c1ccccc1)C(=O)O + methane (C) -> propene (C=CC) + C=CC(CCc1ccccc1)C(=O)O	3.5	1.2
C=CC(CC(C=C)c1ccccc1)C(=O)O + hydrogen bromide (Br) -> C=CC(CC(c1ccccc1)C(C)Br)C(=O)O	-19.1	-7.8
C=CC(CC(C=C)c1ccccc1)C(=O)O + chlorine (ClCl) -> C=CC(CC(C=C)c1ccccc1Cl)C(=O)O + hydrogen chloride (Cl)	-28.4	-27.9
C=CC(CC(C=C)c1ccco1)C(=C)C + hydrogen bromide (Br) -> C=CC(CC(CCBr)C(=C)C)c1ccco1	-16.3	-4.4
C=CC(CC(C=C)c1ccco1)C(=C)C + hydrogen bromide (Br) -> C=CC(CC(C=C)C(C)CBr)c1ccco1	-15.2	-3.5
C=CC(CC(C=C)c1ccco1)C(=C)C + hydrogen ([H][H]) -> C=CC(CC(CC)c1ccco1)C(=C)C	-31.2	-22.2
C=CC(CC(C=C)c1ccco1)C(=C)C + water (O) -> C=CC(CC(CCO)C(=C)C)c1ccco1	-5.9	6.6
C=CC(CC)CC(C=C)C1CO1 + bromine (BrBr) -> C=CC(CC)CC(C(Br)CBr)C1CO1	-27.1	-14.5
C=CC(CC)CC(C=C)C1CO1 + methane (C) -> C=CCCC(C=C)C1CO1 + propane (CCC)	4.5	2.8
C=CC(CC)CC(C=C)C1CO1 + chlorine (ClCl) -> C=CC(CC)CC(C=C)C1OC1Cl + hydrogen chloride (Cl)	-30.6	-29.9
C=CC(CC)CC(C=C)C1CO1 + 1,3-butadiene (C=CC=C) -> C=CC(CC)CC(C1CC=CCC1)C1CO1	-38.4	-23.2
C=CC(CC)CC(C=C)c1ccc(N)cc1 + water (O) -> C=CC(CC)CC(CCO)c1ccc(N)cc1	-5.1	6.1
C=CC(CC)CC(C=C)c1ccc(N)cc1 + hydrogen ([H][H]) -> C=CC(CC(CC)CC)c1ccc(N)cc1	-27.7	-18.8
C=CC(CC)CC(C=C)c1ccc(N)cc1 + chlorine (ClCl) -> C=CC(CC)CC(Cl)(C=C)c1ccc(N)cc1 + hydrogen chloride (Cl)	-26.8	-25.6
C=CC(CC)CC(C=C)c1ccc(N)cc1 + hydrogen bromide (Br) -> C=CC(CC(CC)CCBr)c1ccc(N)cc1	-14.6	-3.2
C=CC(CCO)CC(C=C)C(=C)C -> C=CC(C=C)CC(C=C)C(=C)C + water (O)	8.2	-3.3
C=CC(CCO)CC(C=C)C(=C)C + hydrogen ([H][H]) -> C=CC(CC(CC)CCO)C(=C)C	-26.8	-18.2
C=CC(CCO)CC(C=C)C(=C)C + hydrogen bromide (Br) -> C=CC(CC(CCO)CCBr)C(=C)C	-14.8	-3.3
C=CC(CCO)CC(C=C)C(=C)C + chlorine (ClCl) -> C=CC(CC(Cl)(C=C)CCO)C(=C)C + hydrogen chloride (Cl)	-29.6	-28.9